**Enthalpies of homolysis of CC(=N)OCCCl, calculated (gas phase, 298.15 K, ±1.8 kJ/mol)**

{"bond": "C-C", "radicals_formed": "[CH3] + N=[C]OCCCl", "enthalpy_of_homolysis_kj_per_mol": 401.0}
{"bond": "C-O", "radicals_formed": "C[C]=N + [O]CCCl", "enthalpy_of_homolysis_kj_per_mol": 409.9}
{"bond": "C-O", "radicals_formed": "CC(=N)[O] + [CH2]CCl", "enthalpy_of_homolysis_kj_per_mol": 331.1}
{"bond": "C-C", "radicals_formed": "[CH2]OC(C)=N + [CH2]Cl", "enthalpy_of_homolysis_kj_per_mol": 366.6}
{"bond": "C-Cl", "radicals_formed": "[CH2]COC(C)=N + [Cl]", "enthalpy_of_homolysis_kj_per_mol": 354.2}
{"bond": "C-H", "radicals_formed": "[CH2]C(=N)OCCCl + [H]", "enthalpy_of_homolysis_kj_per_mol": 403.1}
{"bond": "N-H", "radicals_formed": "CC(=[N])OCCCl + [H]", "enthalpy_of_homolysis_kj_per_mol": 413.2}
{"bond": "C-H", "radicals_formed": "CC(=N)O[CH]CCl + [H]", "enthalpy_of_homolysis_kj_per_mol": 401.4}
{"bond": "C-H", "radicals_formed": "CC(=N)OC[CH]Cl + [H]", "enthalpy_of_homolysis_kj_per_mol": 408.4}